**Enthalpies of isomers, calculated (gas phase, 298.15 K, machine-learned potential, ±0.3 kcal/mol)**

**C6H9N3O**

isomer,relative enthalpy (kcal/mol)
CC(=O)n1ccc(NN)c1,0.0
NCOCc1ccnnc1,13.8

**C11H11F3O**

isomer,relative enthalpy (kcal/mol)
C/C(=C/Cc1ccccc1)OC(F)(F)F,0.0
C/C(=C\Cc1ccccc1)OC(F)(F)F,1.4